Reaction thermochemistry, calculated (gas phase, 298.15 K, ±0.8 kcal/mol)

reaction	heat of reaction (kcal/mol)
CC(=O)Oc1cccc(NCBr)c1 + ClCl -> CC(=O)Oc1cc(NCBr)ccc1Cl + Cl	-27.8
CC(=O)Oc1cccc(NCBr)c1 + O -> CC(=O)O + Oc1cccc(NCBr)c1	-2.1